# Calculated conformers (gas phase, atoms numbered as in the SMILES, hydrogens last, machine-learned potential, ±0.4 kJ/mol)

## COC(=O)[C@@H]1CCC[C@H](C(=O)OC)N1

| conformer | shape | energy above the lowest (kJ/mol) |
| --- | --- | --- |
| 1 | C1-O2-C3-O4 -1°; O2-C3-C5-C6 -85°; C8-C9-C10-O11 -91°; C9-C10-O12-C13 -176°; C3 on C5 equatorial; C10 on C9 equatorial | 0.0 |
| 2 | C1-O2-C3-O4 -1°; O2-C3-C5-C6 -86°; C8-C9-C10-O11 89°; C9-C10-O12-C13 178°; C3 on C5 equatorial; C10 on C9 equatorial | 2.7 |
| 3 | C1-O2-C3-O4 -1°; O2-C3-C5-C6 87°; C8-C9-C10-O11 89°; C9-C10-O12-C13 178°; C3 on C5 equatorial; C10 on C9 equatorial | 6.9 |

## COC(=O)[C@@H]1CCC[C@H](C(C)(C)C)N1

| conformer | shape | energy above the lowest (kJ/mol) |
| --- | --- | --- |
| 1 | C1-O2-C3-O4 0°; O2-C3-C5-C6 -38°; C8-C9-C10-C11 61°; C3 on C5 equatorial; C10 on C9 equatorial | 0.0 |
| 2 | C1-O2-C3-O4 1°; O2-C3-C5-C6 168°; C8-C9-C10-C11 -58°; C3 on C5 equatorial; C10 on C9 equatorial | 1.4 |
| 3 | C1-O2-C3-O4 -1°; O2-C3-C5-C6 -88°; C8-C9-C10-C11 -70°; C3 on C5 equatorial; C10 on C9 equatorial | 1.8 |
| 4 | C1-O2-C3-O4 -1°; O2-C3-C5-C6 86°; C8-C9-C10-C11 170°; C3 on C5 equatorial; C10 on C9 equatorial | 5.8 |

## COC(=O)[C@@H]1CCC[C@H](C(N)=O)N1

| conformer | shape | energy above the lowest (kJ/mol) |
| --- | --- | --- |
| 1 | C1-O2-C3-O4 -1°; O2-C3-C5-C6 -83°; C8-C9-C10-N11 -149°; C9-C10-N11-H25 -2°; C3 on C5 equatorial; C10 on C9 equatorial | 0.0 |
| 2 | C1-O2-C3-O4 0°; O2-C3-C5-C6 87°; C8-C9-C10-N11 -149°; C9-C10-N11-H25 -174°; C3 on C5 equatorial; C10 on C9 equatorial | 4.8 |

## COC(=O)[C@@H]1CCC[C@H](CN)N1

| conformer | shape | energy above the lowest (kJ/mol) |
| --- | --- | --- |
| 1 | C1-O2-C3-O4 1°; O2-C3-C5-C6 166°; C8-C9-C10-N11 177°; C9-C10-N11-H26 -76°; C3 on C5 equatorial; C10 on C9 equatorial | 0.0 |
| 2 | C1-O2-C3-O4 1°; O2-C3-C5-C6 -39°; C8-C9-C10-N11 -176°; C9-C10-N11-H26 -156°; C3 on C5 equatorial; C10 on C9 equatorial | 2.8 |
| 3 | C1-O2-C3-O4 1°; O2-C3-C5-C6 -36°; C8-C9-C10-N11 -179°; C9-C10-N11-H26 68°; C3 on C5 equatorial; C10 on C9 equatorial | 3.4 |
| 4 | C1-O2-C3-O4 1°; O2-C3-C5-C6 169°; C8-C9-C10-N11 -60°; C9-C10-N11-H26 71°; C3 on C5 equatorial; C10 on C9 equatorial | 5.2 |
| 5 | C1-O2-C3-O4 1°; O2-C3-C5-C6 166°; C8-C9-C10-N11 66°; C9-C10-N11-H26 -170°; C3 on C5 equatorial; C10 on C9 equatorial | 7.6 |

## COC(=O)[C@@H]1CCC[C@H](CO)N1

| conformer | shape | energy above the lowest (kJ/mol) |
| --- | --- | --- |
| 1 | C1-O2-C3-O4 -1°; O2-C3-C5-C6 -85°; C8-C9-C10-O11 178°; C9-C10-O11-H26 39°; C3 on C5 equatorial; C10 on C9 equatorial; hydrogen bond O11-H···N12 2.24 Å | 0.0 |
| 2 | C1-O2-C3-O4 -1°; O2-C3-C5-C6 89°; C8-C9-C10-O11 179°; C9-C10-O11-H26 37°; C3 on C5 equatorial; C10 on C9 equatorial; hydrogen bond O11-H···N12 2.22 Å | 4.3 |
| 3 | C1-O2-C3-O4 1°; O2-C3-C5-C6 164°; C8-C9-C10-O11 178°; C9-C10-O11-H26 170°; C3 on C5 equatorial; C10 on C9 equatorial | 5.0 |
| 4 | C1-O2-C3-O4 -1°; O2-C3-C5-C6 -86°; C8-C9-C10-O11 -67°; C9-C10-O11-H26 -88°; C3 on C5 equatorial; C10 on C9 equatorial | 8.4 |
| 5 | C1-O2-C3-O4 -1°; O2-C3-C5-C6 -83°; C8-C9-C10-O11 -62°; C9-C10-O11-H26 -164°; C3 on C5 equatorial; C10 on C9 equatorial | 8.5 |

## COC(=O)[C@@H]1CCC[C@@H](Cl)N1

| conformer | shape | energy above the lowest (kJ/mol) |
| --- | --- | --- |
| 1 | C1-O2-C3-O4 1°; O2-C3-C5-C6 168°; C3 on C5 equatorial; Cl10 on C9 axial | 0.0 |
| 2 | C1-O2-C3-O4 1°; O2-C3-C5-C6 -51°; C3 on C5 axial; Cl10 on C9 equatorial | 17.0 |
| 3 | C1-O2-C3-O4 -1°; O2-C3-C5-C6 -81°; C3 on C5 equatorial; Cl10 on C9 axial | 18.0 |
| 4 | C1-O2-C3-O4 0°; O2-C3-C5-C6 162°; C3 on C5 axial; Cl10 on C9 equatorial | 19.4 |
| 5 | C1-O2-C3-O4 -1°; O2-C3-C5-C6 90°; C3 on C5 equatorial; Cl10 on C9 axial | 25.1 |